Reaction energies, calculated (gas phase, 298.15 K, machine-learned potential, ±1 kcal/mol):

reaction: type, heat of reaction (kcal/mol), Gibbs energy of reaction (kcal/mol)
CCCNc1cccc(-c2ccccc2)c1 + O[N+](=O)[O-] → CCCNc1cccc(-c2ccccc2)c1[N+](=O)[O-] + O: nitration of the aromatic ring with nitric acid, -28.0, -26.1